# Tautomers, computed (gas phase, 298.15 K, ±0.4 kcal/mol)

| tautomer A | tautomer B | ΔH (A to B) (kcal/mol) | ΔG (A to B) (kcal/mol) | B at equilibrium (%) |
| --- | --- | --- | --- | --- |
| OC(=NC(O)C1CC1)c1ccccc1 | O=C(NC(O)C1CC1)c1ccccc1 | -11.8 | -12.0 | >99 |
| C#CC(C)CCC(=N)O | C#CC(C)CCC(N)=O | -12.6 | -12.7 | >99 |
| C#CC(C)CC=C(N)O | C#CC(C)CCC(N)=O | -23.0 | -23.6 | >99 |
| CN(C)c1n[nH][nH]c1=N | CN(C)c1[nH]nnc1N | -13.7 | -14.2 | >99 |
| CN(C)c1nn[nH]c1N | CN(C)c1[nH]nnc1N | 0.5 | 0.6 | 27 |
| CN(C)c1n[nH]nc1N | CN(C)c1[nH]nnc1N | 7.4 | 7.3 | <1 |